Computed enthalpies of isomers (gas phase, 298.15 K):

**C13H11ClOS (±3 kJ/mol)**

{"isomer": "Clc1ccc(CO/C=C\\c2cccs2)cc1", "enthalpy_above_the_lowest_of_these_kj_per_mol": 103.7}
{"isomer": "O[C@H](/C=C/c1cccs1)c1ccc(Cl)cc1", "enthalpy_above_the_lowest_of_these_kj_per_mol": 69.6}
{"isomer": "O/C(=C\\c1ccc(Cl)cc1)Cc1cccs1", "enthalpy_above_the_lowest_of_these_kj_per_mol": 47.8}
{"isomer": "O/C(=C\\c1cccs1)Cc1ccc(Cl)cc1", "enthalpy_above_the_lowest_of_these_kj_per_mol": 43.4}
{"isomer": "O=C(Cc1ccc(Cl)cc1)Cc1cccs1", "enthalpy_above_the_lowest_of_these_kj_per_mol": 16.9}
{"isomer": "CC(=O)Cc1ccc(-c2ccc(Cl)cc2)s1", "enthalpy_above_the_lowest_of_these_kj_per_mol": 0.0}

**C13H24N5O3P (±1.3 kJ/mol)**

{"isomer": "CP(C)c1nncc(NCC(C)(C)C)c1O[C@H](/C=N\\O)NO", "enthalpy_above_the_lowest_of_these_kj_per_mol": 4.6}
{"isomer": "CP(C)c1nncc(NCC(C)(C)C)c1O[C@H](/C=N/O)NO", "enthalpy_above_the_lowest_of_these_kj_per_mol": 0.0}

**C10H20N2O2 (±1 kJ/mol)**

{"isomer": "CC(=O)N[C@H]1C[C@@H](CO)CC[C@@H]1CN", "enthalpy_above_the_lowest_of_these_kj_per_mol": 7.3}
{"isomer": "CC(=O)N[C@H]1C[C@H](CO)CC[C@@H]1CN", "enthalpy_above_the_lowest_of_these_kj_per_mol": 2.4}
{"isomer": "CC(=O)N[C@H]1C[C@H](CO)CC[C@H]1CN", "enthalpy_above_the_lowest_of_these_kj_per_mol": 0.8}
{"isomer": "CC(=O)N[C@H]1C[C@@H](CO)CC[C@H]1CN", "enthalpy_above_the_lowest_of_these_kj_per_mol": 0.0}